Electron affinities of radicals (computed, isolated molecules, 298.15 K, ±1.9 kJ/mol):

| radical | anion | electron affinity (kJ/mol) |
| --- | --- | --- |
| [CH2]C(=O)Nc1ccc(CC)cc1 | [CH2-]C(=O)Nc1ccc(CC)cc1 | 182 |
| CCc1ccc([N]C(C)=O)cc1 | CCc1ccc([N-]C(C)=O)cc1 | 250 |
| COCNC(=S)N[S] | COCNC(=S)N[S-] | 254 |
| COCNC(=S)[N]S | COCNC(=S)[N-]S | 266 |
| COC[N]C(=S)NS | COC[N-]C(=S)NS | 311 |